Conformers (computed, gas phase, atoms numbered as in the SMILES, hydrogens last, machine-learned potential, ±0.1 kcal/mol)

COC(C)(OC)c1ccc(F)cc1

conformer: shape | energy above the lowest (kcal/mol)
1: C1-O2-C3-C4 -178°; O2-C3-O5-C6 -62°; O2-C3-C7-C8 -139° | 0.00
2: C1-O2-C3-C4 48°; O2-C3-O5-C6 59°; O2-C3-C7-C8 -10° | 3.89
3: C1-O2-C3-C4 60°; O2-C3-O5-C6 -62°; O2-C3-C7-C8 130° | 4.71
4: C1-O2-C3-C4 -168°; O2-C3-O5-C6 83°; O2-C3-C7-C8 18° | 5.22
5: C1-O2-C3-C4 178°; O2-C3-O5-C6 69°; O2-C3-C7-C8 -158° | 5.29

O=C(/C=C/C[N+](=O)[O-])CC(F)(F)F

1: O1-C2-C3-C4 180°; C3-C4-C5-N6 -126°; C4-C5-N6-O7 -43°; O1-C2-C9-C10 -93°; C2-C9-C10-F11 176° | 0.00
2: O1-C2-C3-C4 -2°; C3-C4-C5-N6 121°; C4-C5-N6-O7 -115°; O1-C2-C9-C10 -111°; C2-C9-C10-F11 54° | 0.30
3: O1-C2-C3-C4 0°; C3-C4-C5-N6 0°; C4-C5-N6-O7 91°; O1-C2-C9-C10 -2°; C2-C9-C10-F11 61° | 0.50
4: O1-C2-C3-C4 -176°; C3-C4-C5-N6 127°; C4-C5-N6-O7 52°; O1-C2-C9-C10 -96°; C2-C9-C10-F11 56° | 0.51
5: O1-C2-C3-C4 6°; C3-C4-C5-N6 -125°; C4-C5-N6-O7 -57°; O1-C2-C9-C10 -114°; C2-C9-C10-F11 53° | 0.54

O=C(/C=C\C[N+](=O)[O-])CC(F)(F)F

1: O1-C2-C3-C4 -4°; C3-C4-C5-N6 -175°; C4-C5-N6-O7 149°; O1-C2-C9-C10 111°; C2-C9-C10-F11 -54° | 0.00
2: O1-C2-C3-C4 2°; C3-C4-C5-N6 179°; C4-C5-N6-O7 27°; O1-C2-C9-C10 -112°; C2-C9-C10-F11 173° | 0.01
3: O1-C2-C3-C4 9°; C3-C4-C5-N6 170°; C4-C5-N6-O7 -151°; O1-C2-C9-C10 -111°; C2-C9-C10-F11 175° | 0.03
4: O1-C2-C3-C4 0°; C3-C4-C5-N6 179°; C4-C5-N6-O7 -155°; O1-C2-C9-C10 108°; C2-C9-C10-F11 -56° | 0.03
5: O1-C2-C3-C4 -6°; C3-C4-C5-N6 -174°; C4-C5-N6-O7 33°; O1-C2-C9-C10 3°; C2-C9-C10-F11 179° | 0.59

COc1nc(Cl)cs1

conformer: shape; energy above the lowest (kcal/mol)
1: C1-O2-C3-N4 -1°; 0.00
2: C1-O2-C3-N4 -180°; 3.23

C[Si](C)(C)c1cc(Oc2ccccc2)on1

conformer: shape | energy above the lowest (kcal/mol)
1: C1-Si2-C5-C6 -179°; C6-C7-O8-C9 3°; C7-O8-C9-C10 -101° | 0.00
2: C1-Si2-C5-C6 -115°; C6-C7-O8-C9 -4°; C7-O8-C9-C10 102° | 0.28
3: C1-Si2-C5-C6 -123°; C6-C7-O8-C9 -9°; C7-O8-C9-C10 120° | 0.31
4: C1-Si2-C5-C6 -49°; C6-C7-O8-C9 126°; C7-O8-C9-C10 -18° | 0.58

O=[N+]([O-])[C@H]1O[C@H]1c1ccco1

1: O1-N2-C4-O5 -2°; O5-C6-C7-C8 12° | 0.00
2: O1-N2-C4-O5 5°; O5-C6-C7-C8 95° | 1.29